**Conformers, computed (gas phase, atoms numbered as in the SMILES, hydrogens last, ±0.1 kcal/mol)**

C#CC/C=C\[C@H](O)CF:

conformer	shape	energy above the lowest (kcal/mol)
1	C2-C3-C4-C5 -109°; C4-C5-C6-O7 -158°; C5-C6-O7-H16 -173°; C5-C6-C8-F9 177°	0.00
2	C2-C3-C4-C5 131°; C4-C5-C6-O7 -153°; C5-C6-O7-H16 -173°; C5-C6-C8-F9 177°	0.44
3	C2-C3-C4-C5 115°; C4-C5-C6-O7 44°; C5-C6-O7-H16 -175°; C5-C6-C8-F9 -179°	0.92
4	C2-C3-C4-C5 126°; C4-C5-C6-O7 -134°; C5-C6-O7-H16 51°; C5-C6-C8-F9 -67°	1.47
5	C2-C3-C4-C5 -109°; C4-C5-C6-O7 -108°; C5-C6-O7-H16 -65°; C5-C6-C8-F9 63°	1.52

Nc1ccc(CCn2nncc2Cl)c(NO)c1C(F)(F)F:

conformer	shape	energy above the lowest (kcal/mol)
1	H22-N1-C2-C3 157°; C4-C5-C6-C7 115°; C5-C6-C7-N8 -41°; C6-C7-N8-N9 102°; C5-C14-N15-O16 122°; hydrogen bond O16-H···N9 2.00 Å	0.00
2	H22-N1-C2-C3 -19°; C4-C5-C6-C7 -72°; C5-C6-C7-N8 -62°; C6-C7-N8-N9 -76°; C5-C14-N15-O16 -117°; hydrogen bond O16-H···N10 2.30 Å	0.63
3	H22-N1-C2-C3 -22°; C4-C5-C6-C7 93°; C5-C6-C7-N8 -36°; C6-C7-N8-N9 95°; C5-C14-N15-O16 71°	1.07
4	H22-N1-C2-C3 21°; C4-C5-C6-C7 -95°; C5-C6-C7-N8 178°; C6-C7-N8-N9 -93°; C5-C14-N15-O16 -83°	1.80
5	H22-N1-C2-C3 -23°; C4-C5-C6-C7 86°; C5-C6-C7-N8 -59°; C6-C7-N8-N9 100°; C5-C14-N15-O16 73°	1.86

COC(=O)c1ccc(C(C)C)cn1:

conformer	shape	energy above the lowest (kcal/mol)
1	C1-O2-C3-O4 0°; O2-C3-C5-C6 180°; C7-C8-C9-C10 -62°	0.00
2	C1-O2-C3-O4 0°; O2-C3-C5-C6 -180°; C7-C8-C9-C10 -119°	0.35
3	C1-O2-C3-O4 0°; O2-C3-C5-C6 1°; C7-C8-C9-C10 62°	1.33
4	C1-O2-C3-O4 0°; O2-C3-C5-C6 1°; C7-C8-C9-C10 117°	1.64
5	C1-O2-C3-O4 164°; O2-C3-C5-C6 149°; C7-C8-C9-C10 -58°	7.33

C1C[C@H]2C[C@H]2SCN1:

conformer	shape	energy above the lowest (kcal/mol)
1	differs in other angles	0.00
2	differs in other angles	0.66
3	differs in other angles	1.01
4	differs in other angles	2.54
5	differs in other angles	3.73